Distorted molecules: calculated positions (bohr) and forces (hartree/bohr, ±0.00018); atoms in the order of the SMILES, hydrogens last

## C[S@@](=O)/C=C/C=C/N

Energy above the relaxed shape: 0.0122 hartree

17
positions, forces
C 0.375 -6.111 -1.894 0.0140 0.0137 -0.0458
S -2.026 -4.612 -0.108 -0.0157 0.0073 -0.0392
O -1.248 -4.786 2.498 0.0108 -0.0020 0.0422
C -1.322 -1.512 -1.167 -0.0024 0.0138 -0.0195
C -0.588 0.268 0.503 -0.0073 -0.0328 0.0024
C -0.100 2.816 -0.050 0.0125 0.0543 0.0056
C 0.679 4.471 1.835 -0.0142 -0.0199 -0.0367
N 1.270 6.970 1.544 0.0010 -0.0155 -0.0401
H 0.313 -8.107 -1.715 -0.0027 -0.0183 0.0121
H 2.219 -5.354 -1.303 -0.0069 -0.0029 -0.0019
H 0.103 -5.820 -4.027 0.0021 0.0045 0.0308
H -1.652 -1.037 -3.204 0.0022 -0.0090 0.0204
H -0.401 -0.398 2.435 0.0020 0.0025 0.0018
H -0.383 3.535 -2.013 0.0033 -0.0065 0.0180
H 0.935 3.780 3.687 0.0020 -0.0092 0.0186
H 1.108 8.101 2.973 -0.0030 0.0182 0.0302
H 0.651 7.736 -0.084 0.0023 0.0019 0.0009

## CC[C@@H](c1ccccc1)c1ccncc1

Energy above the relaxed shape: 0.0517 hartree

30
positions, forces
C -2.743 -3.783 -3.392 -0.0001 -0.0007 0.0003
C -3.022 -2.299 -0.945 0.0001 0.0001 -0.0005
C -0.465 -1.636 0.232 -0.0014 0.0011 0.0012
C 1.059 0.093 -1.471 -0.0127 -0.0084 0.0116
C 0.209 2.533 -2.000 -0.0010 0.0010 0.0003
C 1.571 4.111 -3.594 -0.0108 0.0169 -0.0006
C 3.817 3.275 -4.678 -0.0518 0.0840 -0.0042
C 4.340 0.990 -3.986 0.1967 -0.0776 -0.0920
C 3.312 -0.722 -2.559 -0.0666 -0.0366 0.0591
C -0.669 -0.496 2.849 0.0001 0.0000 0.0000
C 1.415 -0.553 4.461 -0.0001 0.0000 0.0001
C 1.246 0.537 6.838 -0.0001 0.0001 -0.0002
N -0.829 1.682 7.716 -0.0003 0.0000 -0.0003
C -2.814 1.738 6.166 -0.0001 0.0001 -0.0002
C -2.833 0.690 3.753 0.0000 0.0000 0.0004
H -4.586 -4.273 -4.166 0.0003 0.0000 0.0000
H -1.724 -2.694 -4.810 0.0002 0.0003 -0.0002
H -1.703 -5.535 -3.073 -0.0003 0.0003 -0.0001
H -4.118 -3.390 0.419 -0.0003 -0.0004 0.0004
H -4.081 -0.567 -1.314 0.0000 0.0000 0.0000
H 0.606 -3.394 0.429 0.0001 0.0000 -0.0001
H -1.521 3.211 -1.142 0.0004 -0.0001 -0.0002
H 0.886 5.994 -3.985 -0.0023 0.0012 0.0011
H 4.879 4.506 -5.916 0.0030 -0.0076 0.0015
H 6.434 0.194 -4.980 -0.0575 0.0217 0.0273
H 3.995 -2.612 -2.165 0.0043 0.0049 -0.0050
H 3.161 -1.435 3.864 0.0000 0.0000 0.0001
H 2.848 0.494 8.107 0.0003 -0.0001 0.0001
H -4.488 2.670 6.886 0.0001 -0.0002 0.0000
H -4.532 0.805 2.627 -0.0001 0.0000 0.0001

## N#CCc1ccc(C#N)s1

Energy above the relaxed shape: 0.0193 hartree

14
positions, forces
N -2.931 5.761 3.022 0.0001 -0.0001 0.0009
C -1.882 3.871 3.324 0.0007 -0.0020 -0.0049
C -0.552 1.471 3.643 -0.0018 0.0096 0.0474
C 0.013 0.146 1.372 -0.0225 0.0219 -0.1378
C -0.697 1.069 -1.220 0.0191 -0.0274 0.0524
C 0.088 -0.603 -3.160 -0.0053 0.0117 0.0138
C 1.320 -2.679 -2.226 0.0014 -0.0019 0.0056
C 2.365 -4.721 -3.615 -0.0004 0.0013 0.0034
N 3.229 -6.394 -4.732 0.0004 -0.0010 -0.0010
S 1.521 -2.604 1.024 0.0110 -0.0188 0.0058
H 1.211 1.838 4.644 -0.0014 0.0027 0.0060
H -1.697 0.252 4.848 -0.0009 0.0030 0.0058
H -1.696 2.817 -1.539 0.0000 0.0003 0.0026
H -0.227 -0.305 -5.150 -0.0003 0.0006 0.0001

## N#Cc1ccc([C@@H]2COO2)cc1

Energy above the relaxed shape: 0.0208 hartree

19
positions, forces
N -6.435 2.211 -6.493 0.0318 -0.0055 0.0269
C -4.836 1.846 -4.985 -0.0345 0.0015 -0.0220
C -3.015 1.291 -3.055 0.0333 0.0201 -0.0054
C -3.634 0.016 -0.827 0.0127 -0.0010 -0.0121
C -1.730 -0.486 0.899 -0.0292 -0.0176 0.0162
C 0.716 0.341 0.472 -0.0152 -0.0505 0.1131
C 2.642 -0.161 2.536 0.0074 -0.0168 -0.0128
C 3.419 -2.882 3.018 0.0139 -0.0210 -0.0318
O 3.097 -2.585 5.634 -0.0084 0.0180 0.0169
O 1.733 -0.104 5.102 -0.0057 -0.0032 0.0092
C 1.251 1.651 -1.500 0.0577 0.0725 -0.0996
C -0.489 2.203 -3.370 -0.0414 -0.0156 -0.0023
H -5.521 -0.642 -0.654 -0.0118 -0.0051 0.0087
H -2.220 -1.547 2.642 0.0070 0.0101 -0.0139
H 4.295 1.039 2.365 0.0006 0.0065 -0.0026
H 2.081 -4.319 2.260 0.0084 0.0100 0.0021
H 5.411 -3.402 2.533 -0.0173 0.0031 0.0032
H 3.183 2.418 -1.816 -0.0142 -0.0074 0.0061
H -0.059 3.244 -5.064 0.0049 0.0018 0.0002

## Nc1ccc(/C=C/C=C/C=C/Br)cc1

Energy above the relaxed shape: 0.0795 hartree

26
positions, forces
N 3.057 4.291 8.889 -0.1875 0.1531 -0.0459
C 2.104 3.522 6.711 -0.0447 -0.0252 -0.0836
C 2.773 1.121 5.624 -0.0498 0.0862 -0.0176
C 1.938 0.469 3.279 -0.0098 -0.0586 -0.0208
C 0.113 1.841 1.879 0.0076 0.0075 -0.0001
C -0.930 1.036 -0.564 0.0004 0.0363 0.0283
C -0.399 -1.073 -1.736 -0.0126 -0.0452 -0.0499
C -1.536 -1.790 -4.188 -0.0460 0.0968 0.0247
C -1.091 -3.840 -5.477 0.0332 -0.0584 0.0095
C -2.225 -4.421 -7.835 -0.0324 -0.0083 -0.0463
C -1.880 -6.604 -9.164 0.0080 0.0151 0.0369
Br -3.517 -7.295 -12.155 -0.0048 -0.0025 -0.0104
C -0.610 4.197 2.872 -0.0018 -0.0154 0.0154
C 0.287 4.959 5.258 0.0247 -0.0285 -0.0058
H 2.664 6.217 9.213 0.0171 -0.0388 0.0049
H 4.387 3.583 9.464 0.1849 -0.0907 0.0840
H 4.119 0.203 6.525 0.0590 -0.0535 0.0391
H 2.524 -1.578 2.692 -0.0107 0.0437 0.0024
H -2.198 2.412 -1.439 0.0019 -0.0055 0.0005
H 0.775 -2.558 -1.041 0.0115 -0.0018 0.0126
H -3.070 -0.231 -4.918 0.0403 -0.0411 0.0122
H 0.212 -5.303 -4.532 -0.0181 0.0218 -0.0207
H -3.660 -3.067 -8.696 0.0241 -0.0133 0.0153
H -0.757 -8.137 -8.364 -0.0009 0.0039 -0.0079
H -2.091 5.295 1.889 0.0137 -0.0037 0.0071
H -0.275 6.759 5.839 -0.0074 0.0263 0.0161

## N#CCN(CC#N)C(=O)O

Energy above the relaxed shape: 0.0830 hartree

15
positions, forces
N -5.343 -2.329 -0.217 -0.1977 -0.0570 -0.1084
C -3.623 -1.828 0.746 0.1903 0.0504 0.1087
C -1.189 -1.143 1.791 0.0192 0.0325 0.0381
N 0.230 0.374 -0.021 0.0108 -0.0129 -0.0235
C 1.371 -0.911 -2.182 -0.0025 -0.0942 0.0895
C 3.485 -2.789 -1.180 -0.3029 0.2994 -0.1878
N 4.725 -4.053 -0.358 0.2668 -0.2695 0.1736
C 0.261 2.947 -0.149 -0.0109 0.0085 0.0416
O 1.413 4.243 -1.592 0.0061 0.0005 -0.0188
O -1.071 3.956 1.831 0.0041 0.0209 -0.0088
H -0.058 -2.755 2.456 -0.0048 -0.0009 -0.0136
H -1.315 0.018 3.614 -0.0084 -0.0141 -0.0297
H 2.179 0.263 -3.347 0.0425 0.0705 -0.0595
H 0.047 -2.056 -3.211 -0.0095 -0.0055 -0.0015
H -0.832 5.817 1.698 -0.0031 -0.0286 0.0002